**Tautomers (calculated, isolated molecules, 298.15 K, machine-learned potential, ±0.4 kcal/mol)**

tautomer A: tautomer B; ΔH (A to B) (kcal/mol); ΔG (A to B) (kcal/mol)
O=CC1CCC(F)CC1: OC=C1CCC(F)CC1; 7.7; 7.6
O=CC1CCC(S)CC1: OC=C1CCC(S)CC1; 8.1; 8.2
CC(=O)C1CCC(F)C1: C=C(O)C1CCC(F)C1; 11.5; 12.7
CC(=O)C1CCC(F)C1: CC(O)=C1CCC(F)C1; 9.6; 9.7
CC(=O)C1CCC(N)C1: C=C(O)C1CCC(N)C1; 12.8; 13.1
CC(=O)C1CCC(N)C1: CC(O)=C1CCC(N)C1; 9.6; 9.8